Relaxed molecules: calculated positions (nm); atoms in the order of the SMILES, hydrogens last

| atom | x (nm) | y (nm) | z (nm) |
| --- | --- | --- | --- |
| C1 | 0.1159 | 0.0087 | 0.2953 |
| S2 | 0.0541 | 0.0975 | 0.1520 |
| O3 | 0.1732 | 0.1309 | 0.0700 |
| C4 | -0.0230 | -0.0456 | 0.0765 |
| C5 | 0.0589 | -0.1307 | -0.0144 |
| C6 | -0.0533 | -0.0471 | -0.0718 |
| C7 | -0.0212 | 0.0670 | -0.1586 |
| C8 | -0.1005 | 0.1092 | -0.2582 |
| C9 | -0.2257 | 0.0468 | -0.2874 |
| N10 | -0.3272 | -0.0043 | -0.3103 |
| H11 | 0.1726 | 0.0804 | 0.3543 |
| H12 | 0.0323 | -0.0297 | 0.3535 |
| H13 | 0.1805 | -0.0716 | 0.2605 |
| H14 | -0.0970 | -0.0912 | 0.1410 |
| H15 | 0.0462 | -0.2378 | -0.0104 |
| H16 | 0.1589 | -0.0946 | -0.0342 |
| H17 | -0.1443 | -0.0998 | -0.0973 |
| H18 | 0.0719 | 0.1189 | -0.1401 |
| H19 | -0.0724 | 0.1929 | -0.3202 |

SMILES: C[S@@](=O)[C@@H]1C[C@@H]1/C=C\C#N

| atom | x (nm) | y (nm) | z (nm) |
| --- | --- | --- | --- |
| C1 | 0.1652 | -0.1445 | -0.0359 |
| O2 | 0.1383 | -0.0187 | 0.0248 |
| C3 | 0.1234 | -0.0277 | 0.1636 |
| C4 | -0.0196 | -0.0434 | 0.2088 |
| N5 | -0.1238 | -0.0401 | 0.1374 |
| C6 | -0.1235 | -0.0247 | -0.0020 |
| O7 | -0.1327 | -0.1194 | -0.0767 |
| C8 | -0.1312 | 0.1190 | -0.0481 |
| C9 | -0.1130 | 0.1277 | -0.1979 |
| Cl10 | -0.1228 | 0.2982 | -0.2508 |
| H11 | 0.1719 | -0.1270 | -0.1427 |
| H12 | 0.2601 | -0.1843 | 0.0007 |
| H13 | 0.0847 | -0.2155 | -0.0168 |
| H14 | 0.1829 | -0.1097 | 0.2054 |
| H15 | 0.1612 | 0.0649 | 0.2078 |
| H16 | -0.0328 | -0.0550 | 0.3163 |
| H17 | -0.0550 | 0.1774 | 0.0033 |
| H18 | -0.2282 | 0.1594 | -0.0188 |
| H19 | -0.1901 | 0.0728 | -0.2509 |
| H20 | -0.0156 | 0.0906 | -0.2279 |

SMILES: COC/C=N\C(=O)CCCl

| atom | x (nm) | y (nm) | z (nm) |
| --- | --- | --- | --- |
| C1 | -0.1256 | -0.0443 | -0.2609 |
| C2 | -0.1742 | -0.1334 | -0.1747 |
| O3 | -0.1695 | -0.1295 | -0.0387 |
| C4 | -0.1115 | -0.0139 | 0.0198 |
| C5 | -0.1521 | -0.0182 | 0.1640 |
| C6 | -0.1850 | 0.0889 | 0.2368 |
| C7 | -0.1856 | 0.2207 | 0.1810 |
| N8 | -0.1837 | 0.3269 | 0.1347 |
| C9 | 0.0395 | -0.0123 | 0.0085 |
| C10 | 0.1120 | -0.1311 | 0.0082 |
| C11 | 0.2508 | -0.1291 | 0.0024 |
| C12 | 0.3148 | -0.0065 | -0.0023 |
| F13 | 0.4488 | -0.0038 | -0.0081 |
| C14 | 0.2457 | 0.1133 | -0.0020 |
| C15 | 0.1069 | 0.1095 | 0.0033 |
| H16 | -0.1401 | -0.0627 | -0.3662 |
| H17 | -0.0718 | 0.0444 | -0.2317 |
| H18 | -0.2256 | -0.2227 | -0.2071 |
| H19 | -0.1525 | 0.0758 | -0.0277 |
| H20 | -0.1509 | -0.1160 | 0.2103 |
| H21 | -0.2102 | 0.0804 | 0.3415 |
| H22 | 0.0595 | -0.2256 | 0.0109 |
| H23 | 0.3090 | -0.2200 | 0.0012 |
| H24 | 0.2999 | 0.2065 | -0.0065 |
| H25 | 0.0509 | 0.2023 | 0.0033 |

SMILES: C=CO[C@@H](/C=C\C#N)c1ccc(F)cc1

| atom | x (nm) | y (nm) | z (nm) |
| --- | --- | --- | --- |
| C1 | 0.0287 | -0.1508 | 0.0234 |
| C2 | -0.0648 | -0.0336 | 0.0194 |
| N3 | -0.1886 | -0.0503 | 0.0542 |
| N4 | -0.2981 | -0.0665 | 0.0825 |
| C5 | -0.0213 | 0.1044 | -0.0070 |
| C6 | 0.1067 | 0.1336 | -0.0714 |
| O7 | 0.0908 | 0.1532 | 0.0694 |
| H8 | -0.0198 | -0.2365 | 0.0695 |
| H9 | 0.1168 | -0.1259 | 0.0826 |
| H10 | 0.0612 | -0.1799 | -0.0765 |
| H11 | -0.1013 | 0.1767 | -0.0175 |
| H12 | 0.1179 | 0.2242 | -0.1296 |
| H13 | 0.1720 | 0.0517 | -0.0989 |

SMILES: CC(=[N+]=[N-])[C@@H]1CO1

| atom | x (nm) | y (nm) | z (nm) |
| --- | --- | --- | --- |
| C1 | 0.1322 | 0.2479 | -0.2510 |
| C2 | 0.1105 | 0.3455 | -0.1630 |
| C3 | -0.0054 | 0.3531 | -0.0676 |
| C4 | -0.1090 | 0.2465 | -0.0897 |
| C5 | -0.1371 | 0.1533 | -0.0027 |
| C6 | -0.1621 | 0.0584 | 0.0848 |
| C7 | -0.0910 | -0.0701 | 0.0895 |
| C8 | -0.1330 | -0.1684 | 0.1794 |
| C9 | -0.0686 | -0.2911 | 0.1862 |
| C10 | 0.0390 | -0.3140 | 0.1021 |
| N11 | 0.1079 | -0.4432 | 0.1086 |
| O12 | 0.2039 | -0.4600 | 0.0347 |
| O13 | 0.0652 | -0.5263 | 0.1873 |
| C14 | 0.0840 | -0.2183 | 0.0120 |
| C15 | 0.0185 | -0.0966 | 0.0063 |
| H16 | 0.0646 | 0.1640 | -0.2606 |
| H17 | 0.2185 | 0.2498 | -0.3159 |
| H18 | 0.1811 | 0.4275 | -0.1569 |
| H19 | -0.0526 | 0.4512 | -0.0777 |
| H20 | 0.0316 | 0.3473 | 0.0350 |
| H21 | -0.1616 | 0.2469 | -0.1846 |
| H22 | -0.2401 | 0.0741 | 0.1584 |
| H23 | -0.2173 | -0.1488 | 0.2443 |
| H24 | -0.1001 | -0.3681 | 0.2547 |
| H25 | 0.1685 | -0.2402 | -0.0512 |
| H26 | 0.0523 | -0.0204 | -0.0627 |

SMILES: C=CCC=C=Cc1ccc([N+](=O)[O-])cc1

| atom | x (nm) | y (nm) | z (nm) |
| --- | --- | --- | --- |
| C1 | 0.3498 | -0.0178 | 0.2055 |
| C2 | 0.2371 | 0.0713 | 0.1802 |
| C3 | 0.1441 | 0.1451 | 0.1598 |
| C4 | 0.0311 | 0.2319 | 0.1311 |
| Cl5 | 0.0712 | 0.4019 | 0.1759 |
| C6 | -0.0108 | 0.2285 | -0.0162 |
| C7 | -0.0594 | 0.0918 | -0.0556 |
| C8 | -0.1922 | 0.0555 | -0.0336 |
| C9 | -0.2375 | -0.0717 | -0.0656 |
| C10 | -0.1492 | -0.1642 | -0.1203 |
| C11 | -0.1989 | -0.3001 | -0.1592 |
| F12 | -0.1022 | -0.3923 | -0.1534 |
| F13 | -0.2984 | -0.3415 | -0.0801 |
| F14 | -0.2464 | -0.3015 | -0.2847 |
| C15 | -0.0167 | -0.1294 | -0.1434 |
| C16 | 0.0277 | -0.0020 | -0.1107 |
| H17 | 0.3280 | -0.0847 | 0.2885 |
| H18 | 0.3713 | -0.0782 | 0.1176 |
| H19 | 0.4389 | 0.0397 | 0.2302 |
| H20 | -0.0534 | 0.2053 | 0.1942 |
| H21 | 0.0745 | 0.2584 | -0.0769 |
| H22 | -0.0897 | 0.3022 | -0.0301 |
| H23 | -0.2610 | 0.1276 | 0.0087 |
| H24 | -0.3406 | -0.0991 | -0.0482 |
| H25 | 0.0515 | -0.2018 | -0.1859 |
| H26 | 0.1311 | 0.0250 | -0.1276 |

SMILES: CC#C[C@@H](Cl)Cc1ccc(C(F)(F)F)cc1

| atom | x (nm) | y (nm) | z (nm) |
| --- | --- | --- | --- |
| C1 | -0.3723 | -0.0601 | -0.0374 |
| C2 | -0.2284 | -0.0767 | -0.0748 |
| O3 | -0.1832 | -0.1599 | -0.1481 |
| O4 | -0.1521 | 0.0176 | -0.0119 |
| C5 | -0.0151 | 0.0149 | -0.0417 |
| F6 | 0.0033 | 0.0793 | -0.1623 |
| C7 | 0.0569 | 0.0911 | 0.0663 |
| C8 | 0.2062 | 0.1008 | 0.0404 |
| C9 | 0.2769 | -0.0306 | 0.0593 |
| O10 | 0.2269 | -0.1319 | 0.1009 |
| O11 | 0.4068 | -0.0223 | 0.0250 |
| H12 | -0.4320 | -0.1329 | -0.0911 |
| H13 | -0.4049 | 0.0408 | -0.0612 |
| H14 | -0.3837 | -0.0741 | 0.0700 |
| H15 | 0.0188 | -0.0875 | -0.0544 |
| H16 | 0.0134 | 0.1910 | 0.0707 |
| H17 | 0.0381 | 0.0412 | 0.1612 |
| H18 | 0.2270 | 0.1368 | -0.0603 |
| H19 | 0.2526 | 0.1721 | 0.1086 |
| H20 | 0.4450 | -0.1095 | 0.0410 |

SMILES: CC(=O)O[C@@H](F)CCC(=O)O

| atom | x (nm) | y (nm) | z (nm) |
| --- | --- | --- | --- |
| C1 | -0.0286 | -0.0868 | 0.3321 |
| C2 | 0.0033 | -0.0817 | 0.2013 |
| C3 | 0.0932 | -0.1899 | 0.1546 |
| O4 | 0.1344 | -0.2047 | 0.0417 |
| C5 | -0.0471 | 0.0224 | 0.1134 |
| C6 | -0.0193 | 0.0334 | -0.0177 |
| N7 | -0.0700 | 0.1345 | -0.0969 |
| C8 | -0.0468 | 0.1542 | -0.2313 |
| C9 | 0.0430 | 0.0552 | -0.3003 |
| O10 | -0.0982 | 0.2482 | -0.2884 |
| H11 | 0.0103 | -0.1655 | 0.3952 |
| H12 | -0.0935 | -0.0135 | 0.3778 |
| H13 | 0.1221 | -0.2606 | 0.2343 |
| H14 | -0.1123 | 0.0958 | 0.1597 |
| H15 | 0.0450 | -0.0376 | -0.0667 |
| H16 | -0.1307 | 0.2036 | -0.0554 |
| H17 | 0.0512 | 0.0848 | -0.4043 |
| H18 | 0.1419 | 0.0538 | -0.2548 |
| H19 | 0.0020 | -0.0455 | -0.2940 |

SMILES: C=C(C=O)/C=C/NC(C)=O